**Geometry, calculated (gas phase, Å, at the energy minimum)**

40
C16H19NO3S
H -3.372 0.181 -0.538
H -3.787 -0.374 -3.025
N 2.125 2.938 1.204
H 2.169 2.191 3.096
H -3.893 -1.900 0.586
S -3.937 -2.451 -1.767
C 0.839 0.341 -1.740
C 2.015 0.809 -0.895
H -1.871 0.114 1.455
H -2.731 -1.637 -3.697
H -0.277 2.099 -1.979
C 2.143 1.963 2.032
H -2.362 -2.630 0.070
H -0.102 1.637 0.487
C -1.986 -0.672 -1.898
H 2.197 0.101 3.770
H -1.711 2.013 -0.100
C -1.480 -0.050 0.450
C 2.141 -1.400 0.243
C 2.196 -1.704 2.625
H 2.222 -2.345 3.494
O -1.502 0.569 -2.387
C -0.479 1.102 -1.575
O 0.955 -0.573 -2.523
H 2.123 -1.819 -0.754
C 2.185 -2.244 1.345
H 2.208 -3.315 1.201
C -0.924 1.256 -0.116
H 2.912 0.640 -1.492
H -0.685 -0.799 0.530
C 2.104 -0.011 0.377
C 2.178 -0.327 2.776
O 2.137 4.151 1.905
H -1.171 -1.404 -1.885
C -3.144 -1.920 -0.201
H 2.149 4.803 1.201
C -3.101 -1.184 -2.782
C -2.559 -0.552 -0.495
H 1.937 1.866 -0.669
C 2.137 0.540 1.674

Structure: O=C(Cc1ccccc1/C=N/O)[C@@H]1CC[C@@H]2CSC[C@H]2O1

40
C16H19NO3S
H 1.985 1.403 4.626
C -0.400 1.672 3.353
H -0.620 1.968 6.310
H 3.551 -1.750 2.194
C -0.553 -2.639 -2.486
H 0.447 -2.841 -2.866
C 0.539 -0.192 2.003
C -0.643 0.834 0.068
H -2.967 -0.746 -3.678
C -1.004 1.077 -3.082
H -1.065 1.675 -3.991
C 0.403 0.613 -1.034
H -0.954 2.081 2.516
H 1.368 0.834 -0.571
H -2.023 -0.893 -5.170
S -1.801 -2.869 -3.795
C 0.684 0.710 3.071
H 0.064 2.541 -1.888
O -0.143 1.579 5.574
H 1.099 1.480 -2.846
H 0.059 -0.555 -3.992
C 1.578 -1.072 1.704
C 1.873 0.710 3.808
O 0.479 -0.766 -1.385
H -0.812 -1.203 0.706
C 2.903 -0.164 3.492
C 0.193 1.519 -2.239
C -0.668 -1.180 -2.107
H 3.817 -0.146 4.067
H 1.459 -1.759 0.877
H -1.607 -0.015 1.754
H -1.570 -1.035 -1.491
H -0.769 -3.309 -1.658
N -0.825 2.117 4.476
C -2.016 -1.072 -4.098
H -1.930 1.236 -2.523
C 2.755 -1.061 2.440
C -0.719 -0.219 1.161
O -1.319 1.838 0.101
C -0.849 -0.400 -3.399

Structure: O=C(Cc1ccccc1/C=N\O)[C@@H]1CC[C@@H]2CSC[C@H]2O1

40
C16H19NO3S
C 1.012 -0.799 2.911
H 1.712 1.531 0.534
C 0.494 -0.394 -1.089
H -2.273 1.264 2.902
H -1.888 0.506 -1.312
H -0.280 -0.929 -0.515
O 2.408 -1.802 5.098
H 0.151 -1.840 4.575
C -0.630 -0.916 -3.263
C 0.003 -1.060 3.845
H 3.069 -2.184 5.680
H 1.486 -0.568 -2.970
C 1.869 0.522 0.911
H -0.500 1.737 1.243
C -1.130 1.081 -1.866
H -0.486 -1.304 -4.272
S -2.870 2.506 -3.248
H -1.979 2.909 -1.043
C -1.362 0.682 2.904
C -1.567 2.524 -1.972
H -0.729 3.144 -2.285
H 0.929 -2.095 -2.306
C -0.366 0.951 1.974
H -0.283 1.133 -3.801
C 0.657 -1.051 -2.449
H -2.375 0.896 -4.985
C 2.257 -1.591 2.873
C 1.763 -0.450 -0.248
C -2.404 0.854 -3.899
O 2.612 -1.285 -0.471
H 2.704 -1.799 1.909
H -1.424 -1.509 -2.798
C -1.178 -0.332 3.836
O 0.111 0.973 -1.195
N 2.944 -2.082 3.836
C -1.050 0.544 -3.287
C 0.819 0.217 1.958
H -3.151 0.122 -3.592
H 2.876 0.443 1.314
H -1.949 -0.552 4.562

Structure: O=C(Cc1ccccc1/C=N\O)[C@@H]1CC[C@H]2CSC[C@@H]2O1

24
C9H12O2S
H 2.055 0.508 -1.003
C -0.594 -1.612 1.011
C 0.182 0.706 2.356
C 0.413 0.573 0.991
C -0.438 -0.331 3.040
C 0.020 -0.576 0.306
O 0.516 1.419 -1.886
H -0.886 2.546 -2.806
O 1.036 1.634 0.388
C -0.824 -1.490 2.382
C -0.188 2.648 -1.982
H 0.421 -2.763 -1.565
H -0.969 -3.780 -1.978
H 2.187 2.299 -1.085
H -0.733 2.861 -1.063
C -0.657 -2.874 -1.464
H 0.496 1.610 2.856
C 1.517 1.452 -0.923
H -1.303 -2.295 2.922
H -0.618 -0.235 4.102
S -1.131 -3.106 0.252
H -1.167 -2.022 -1.906
H 0.502 3.470 -2.188
H 0.163 -0.640 -0.759

Structure: COCOc1cccc(SC)c1

23
C10H10O3
C 2.425 -0.865 1.712
C 1.979 -1.326 0.544
O 3.724 -2.933 0.461
H 4.060 -3.638 -0.106
O 2.268 -2.858 -1.239
C 2.648 -2.433 -0.174
H -0.939 2.138 1.787
H 1.913 -0.056 2.210
H 0.049 -1.605 -0.315
H -3.114 0.905 -2.467
H -2.967 3.352 1.040
C -1.506 0.496 -1.118
C -2.563 2.554 0.433
C -2.646 1.183 -1.533
C -3.180 2.208 -0.768
H -4.065 2.733 -1.098
C -0.900 0.850 0.084
C -1.430 1.882 0.859
H 3.302 -1.295 2.171
C 0.774 -0.798 -0.173
H -1.111 -0.298 -1.732
O 0.215 0.248 0.589
H 1.063 -0.443 -1.166

Structure: C=C(COc1ccccc1)C(=O)O